# Calculated isomers (isolated molecules, 298.15 K, ±0.011 eV)

## C7H7NO2

isomer,ΔH relative to the lowest isomer listed (eV)
C#C[C@@H]1NC(=O)[C@H]1[C@H]1CO1,0.000
C#C[C@@H]1NC(=O)[C@H]1[C@@H]1CO1,0.031
C#C[C@@H]1NC(=O)[C@@H]1[C@@H]1CO1,0.053
C#C[C@@H]1NC(=O)[C@@H]1[C@H]1CO1,0.064

## C15H28N2O2S

isomer,ΔH relative to the lowest isomer listed (eV)
CCOC[C@@](C)(CCO)[C@@H]1C[C@@](C)(N(C)C#N)CCS1,0.000
CCOC[C@@](C)(CCO)[C@H]1C[C@@](C)(N(C)C#N)CCS1,0.186
CCOC[C@@](C)(CCO)[C@H]1C[C@](C)(N(C)C#N)CCS1,0.191
CCOC[C@@](C)(CCO)[C@@H]1C[C@](C)(N(C)C#N)CCS1,0.193

## C9H15FN6O3

isomer,ΔH relative to the lowest isomer listed (eV)
N#CONC1(NC[C@@H]2CN[C@](F)(C(N)=O)N2)COC1,0.000
N#CONC1(NC[C@@H]2CN[C@@](F)(C(N)=O)N2)COC1,0.154

## C6H13N

isomer,ΔH relative to the lowest isomer listed (eV)
C/N=C/C(C)(C)C,0.000
C/N=C\C(C)(C)C,0.340